Conformers, calculated (isolated molecules, atoms numbered as in the SMILES, hydrogens last, from a machine-learned potential, ±0.1 kcal/mol)

**CC(C)c1cccnc1C#N**

| conformer | shape | ΔE (kcal/mol) |
| --- | --- | --- |
| 1 | C1-C2-C4-C5 62° | 0.00 |
| 2 | C1-C2-C4-C5 117° | 0.95 |

**CC(=O)Nc1ccc(Cl)nc1**

| conformer | shape | ΔE (kcal/mol) |
| --- | --- | --- |
| 1 | C1-C2-N4-C5 178°; C2-N4-C5-C6 1° | 0.00 |
| 2 | C1-C2-N4-C5 178°; C2-N4-C5-C6 -179° | 1.25 |
| 3 | C1-C2-N4-C5 -1°; C2-N4-C5-C6 2° | 4.67 |
| 4 | C1-C2-N4-C5 -1°; C2-N4-C5-C6 -179° | 4.93 |

**O=C(O)C=C=CCBr**

| conformer | shape | ΔE (kcal/mol) |
| --- | --- | --- |
| 1 | O1-C2-O3-H9 0°; O1-C2-C4-C5 179°; C5-C6-C7-Br8 116° | 0.00 |
| 2 | O1-C2-O3-H9 0°; O1-C2-C4-C5 1°; C5-C6-C7-Br8 -116° | 0.28 |
| 3 | O1-C2-O3-H9 179°; O1-C2-C4-C5 178°; C5-C6-C7-Br8 -107° | 2.70 |
| 4 | O1-C2-O3-H9 -179°; O1-C2-C4-C5 -177°; C5-C6-C7-Br8 114° | 3.40 |

**C1CC[C@@H]2[C@@H](C1)CON2CO[C@@H]1NC[C@@H]2CCC[C@@H]21**

| conformer | shape | ΔE (kcal/mol) |
| --- | --- | --- |
| 1 | O8-N9-C10-O11 66°; N9-C10-O11-C12 -162°; C10-O11-C12-N13 -65°; N9 on C4 equatorial; C7 on C5 equatorial | 0.00 |
| 2 | O8-N9-C10-O11 -77°; N9-C10-O11-C12 -73°; C10-O11-C12-N13 -75°; N9 on C4 equatorial; C7 on C5 equatorial | 0.21 |
| 3 | O8-N9-C10-O11 159°; N9-C10-O11-C12 -76°; C10-O11-C12-N13 -73°; N9 on C4 equatorial; C7 on C5 equatorial | 1.01 |
| 4 | O8-N9-C10-O11 -65°; N9-C10-O11-C12 -171°; C10-O11-C12-N13 -63°; N9 on C4 equatorial; C7 on C5 equatorial | 1.11 |
| 5 | O8-N9-C10-O11 -174°; N9-C10-O11-C12 -138°; C10-O11-C12-N13 -72°; N9 on C4 equatorial; C7 on C5 equatorial | 2.97 |